**Heats of reaction (computed, isolated molecules, 298.15 K, ±3 kJ/mol)**

reaction	type	reaction enthalpy (kJ/mol)
COC(S)(CCCCl)OC -> C=CCC(S)(OC)OC + hydrogen chloride, Cl	reverse of the addition of hydrogen chloride to the C=C bond	63.3
COC(S)(CCCO)OC -> C=CCC(S)(OC)OC + water, O	reverse of the addition of water to the C=C bond	31.8
COC(S)(CC(Br)CBr)OC -> C=CCC(S)(OC)OC + bromine, BrBr	reverse of the addition of bromine to the C=C bond	112.6
C=CCC(S)(OC)OCCl + hydrogen chloride, Cl -> C=CCC(S)(OC)OC + chlorine, ClCl	reverse of the chlorination of a saturated carbon	126.3
1-butene, C=CCC + COC(S)OC -> C=CCC(S)(OC)OC + methane, C	reverse of the exchange of groups with methane	-29.8
COC(S)(CC1CC=CCC1)OC -> C=CCC(S)(OC)OC + 1,3-butadiene, C=CC=C	reverse of the Diels-Alder reaction with 1,3-butadiene	158.2
COC(S)(CCCBr)OC -> C=CCC(S)(OC)OC + hydrogen bromide, Br	reverse of the addition of hydrogen bromide to the C=C bond	69.3
COC(S)(CC(C)Cl)OC -> C=CCC(S)(OC)OC + hydrogen chloride, Cl	reverse of the addition of hydrogen chloride to the C=C bond	64.4
C=CCCC(CO)(OC)OC -> C=CCCC(C=O)(OC)OC + hydrogen, [H][H]	reverse of the hydrogenation of the C=O bond	87.3
C=CCCC(C)(OC)OC + formaldehyde, C=O -> C=CCCC(C=O)(OC)OC + methane, C	reverse of the exchange of groups with methane	-25.8
COC(C=O)(CCCCCl)OC -> C=CCCC(C=O)(OC)OC + hydrogen chloride, Cl	reverse of the addition of hydrogen chloride to the C=C bond	61.2
C=CCCC(OC)(OC)C(=O)O + water, O -> C=CCCC(C=O)(OC)OC + hydrogen peroxide, OO	reverse of the oxidation of the C(=O)-H group with hydrogen peroxide	366.3
C=CCCC(C=NO)(OC)OC + water, O -> C=CCCC(C=O)(OC)OC + hydroxylamine, NO	reverse of the oxime formation	52.5
C=CCCC(OC)(OC)C(O)C#N -> C=CCCC(C=O)(OC)OC + hydrogen cyanide, C#N	reverse of the addition of hydrogen cyanide to the carbonyl group	64.9
COC(C=O)(CCC(C)O)OC -> C=CCCC(C=O)(OC)OC + water, O	reverse of the addition of water to the C=C bond	50.8
COC(C=O)(CCCCO)OC -> C=CCCC(C=O)(OC)OC + water, O	reverse of the addition of water to the C=C bond	32.3
1-butene, C=CCC + COC(C)(OC)S(C)=O -> C=CCCC(OC)(OC)S(C)=O + methane, C	reverse of the exchange of groups with methane	-3.2
COC(CCCCO)(OC)S(C)=O -> C=CCCC(OC)(OC)S(C)=O + water, O	reverse of the addition of water to the C=C bond	37.3
COC(CCC(Br)CBr)(OC)S(C)=O -> C=CCCC(OC)(OC)S(C)=O + bromine, BrBr	reverse of the addition of bromine to the C=C bond	127.4
C=CCC(Cl)C(OC)(OC)S(C)=O + hydrogen chloride, Cl -> C=CCCC(OC)(OC)S(C)=O + chlorine, ClCl	reverse of the chlorination of a saturated carbon	117.9
COC(CCC(C)Cl)(OC)S(C)=O -> C=CCCC(OC)(OC)S(C)=O + hydrogen chloride, Cl	reverse of the addition of hydrogen chloride to the C=C bond	74.3
COC(CCC1CC=CCC1)(OC)S(C)=O -> C=CCCC(OC)(OC)S(C)=O + 1,3-butadiene, C=CC=C	reverse of the Diels-Alder reaction with 1,3-butadiene	166.5
COC(CCC(C)Br)(OC)S(C)=O -> C=CCCC(OC)(OC)S(C)=O + hydrogen bromide, Br	reverse of the addition of hydrogen bromide to the C=C bond	86.4
COC(CCC(C)O)(OC)S(C)=O -> C=CCCC(OC)(OC)S(C)=O + water, O	reverse of the addition of water to the C=C bond	54.9